## Conformers (calculated, gas phase, atoms numbered as in the SMILES, hydrogens last, ±0.1 kcal/mol)

### CC(C)(C)C(=O)CC(=O)B(O)O

conformer  shape                                                                                                                                                            energy above the lowest (kcal/mol)
1          C1-C2-C5-O6 -1°; C2-C5-C7-C8 -109°; C5-C7-C8-O9 117°; C7-C8-B10-O11 -167°; C8-B10-O11-H24 -3°; hydrogen bond O11-H···O9 2.28 Å; hydrogen bond O12-H···O6 1.86 Å  0.00
2          C1-C2-C5-O6 1°; C2-C5-C7-C8 -112°; C5-C7-C8-O9 102°; C7-C8-B10-O11 -148°; C8-B10-O11-H24 -180°; hydrogen bond O12-H···O6 1.80 Å                                  1.53
3          C1-C2-C5-O6 18°; C2-C5-C7-C8 -173°; C5-C7-C8-O9 111°; C7-C8-B10-O11 -16°; C8-B10-O11-H24 -179°                                                                   1.70

### C=CCc1cc([N+](=O)[O-])n[nH]1

conformer  shape                                                  energy above the lowest (kcal/mol)
1          C1-C2-C3-C4 -113°; C2-C3-C4-C5 -144°; C5-C6-N7-O8 0°   0.00
2          C1-C2-C3-C4 -5°; C2-C3-C4-C5 104°; C5-C6-N7-O8 178°    0.68
3          C1-C2-C3-C4 118°; C2-C3-C4-C5 -26°; C5-C6-N7-O8 1°     1.08
4          C1-C2-C3-C4 -122°; C2-C3-C4-C5 76°; C5-C6-N7-O8 -179°  1.53